**Conformers of CCO[C@H]1CN[C@H](OC)C1, calculated (gas phase, atoms numbered as in the SMILES, hydrogens last, ±0.004 eV)**

conformer	shape	energy above the lowest (eV)
1	C1-C2-O3-C4 -177°; C2-O3-C4-C5 174°; N6-C7-O8-C9 68°	0.000
2	C1-C2-O3-C4 -176°; C2-O3-C4-C5 173°; N6-C7-O8-C9 166°	0.023
3	C1-C2-O3-C4 176°; C2-O3-C4-C5 73°; N6-C7-O8-C9 166°	0.023
4	C1-C2-O3-C4 -177°; C2-O3-C4-C5 -53°; N6-C7-O8-C9 167°	0.066
5	C1-C2-O3-C4 -179°; C2-O3-C4-C5 166°; N6-C7-O8-C9 71°	0.074